Computed reaction enthalpies from bond strengths (isolated molecules, 298.15 K, bond dissociation enthalpies in kJ/mol, ±2 kJ/mol)

N#CCC(N)=O + chloromethane (CCl) → CC(C#N)C(N)=O + hydrogen chloride (Cl); broken C-H in N#CCC(N)=O 383.6, C-Cl in chloromethane (CCl) 349.7; formed C-C in CC(C#N)C(N)=O 338.7, H-Cl in hydrogen chloride (Cl) 431.1; ΔH 733.3 - 769.8 = -36.5 kJ/mol

NC(N)C(=O)OCC(=O)O + hydrogen bromide (Br) → NBr + NCC(=O)OCC(=O)O; broken N-C in NC(N)C(=O)OCC(=O)O 288.4, Br-H in hydrogen bromide (Br) 364.7; formed N-Br in NBr 217.8, C-H in NCC(=O)OCC(=O)O 337.6; ΔH 653.1 - 555.4 = 97.7 kJ/mol

COc1cnc(NO)s1 + methane (C) → dimethyl ether (COC) + ONc1nccs1; broken O-C in COc1cnc(NO)s1 426.8, C-H in methane (C) 438.0; formed O-C in dimethyl ether (COC) 349.5, C-H in ONc1nccs1 497.2; ΔH 864.8 - 846.7 = 18.1 kJ/mol